Reaction enthalpies from bond strengths, computed (isolated molecules, 298.15 K, bond dissociation enthalpies in kJ/mol, ±3 kJ/mol)

CC(C)(NS(=O)(=O)C1CCCN1)c1ncnc(NC(F)(F)F)n1 + CCl → C + CC(CCl)(NS(=O)(=O)C1CCCN1)c1ncnc(NC(F)(F)F)n1; broken H-C in CC(C)(NS(=O)(=O)C1CCCN1)c1ncnc(NC(F)(F)F)n1 431.3, C-Cl in CCl 349.7; formed H-C in C 438.0, C-Cl in CC(CCl)(NS(=O)(=O)C1CCCN1)c1ncnc(NC(F)(F)F)n1 364.3; ΔH 781.0 - 802.3 = -21.3 kJ/mol

CC(C)(SC1CCc2cnccc2C1C(F)F)c1nncs1 + ClCl → Cl + CC(CCl)(SC1CCc2cnccc2C1C(F)F)c1nncs1; broken H-C in CC(C)(SC1CCc2cnccc2C1C(F)F)c1nncs1 422.0, Cl-Cl in ClCl 242.0; formed H-Cl in Cl 431.1, C-Cl in CC(CCl)(SC1CCc2cnccc2C1C(F)F)c1nncs1 337.0; ΔH 664.0 - 768.1 = -104.1 kJ/mol